Geometry (calculated, gas phase, Å, at the energy minimum)

23
C10H10BrNO
C -0.37 -0.02 0.17
O 0.48 0.82 4.18
C -1.99 -0.60 -1.52
C -1.17 -0.07 -2.52
H -0.68 -0.46 2.28
H -2.24 -0.99 0.57
C 0.07 0.49 -2.14
N 1.12 0.49 1.99
C 0.47 0.51 -0.82
C 0.02 -0.01 1.58
Br 3.10 -1.70 3.27
H -1.90 0.93 -4.27
C 2.72 0.13 3.80
H -2.43 -0.74 -4.12
C -1.59 -0.06 -3.96
H 3.45 0.75 3.29
H 0.71 0.89 -2.91
C 1.32 0.49 3.38
H -2.94 -1.03 -1.80
H 2.82 0.19 4.87
H -0.77 -0.37 -4.61
C -1.59 -0.58 -0.19
H 1.42 0.93 -0.53

Structure: Cc1ccc(/C=N/C(=O)CBr)cc1

24
C11H9NO2S
H 1.52 2.16 -0.01
N -2.07 0.84 -0.64
O -2.48 1.97 -0.86
S -0.00 -2.13 -0.57
C 1.18 1.07 3.18
C 1.70 1.76 2.09
H -0.24 -0.01 -3.46
C -0.56 0.64 -0.72
C 0.08 0.24 3.01
H -1.38 -0.53 1.63
H 0.28 -2.50 -4.14
O -2.76 -0.12 -0.33
H -0.24 1.46 -1.34
C 0.02 0.79 0.67
C 0.24 -2.98 -2.04
C 0.15 -2.16 -3.13
H 0.45 -4.04 -2.01
C -0.51 0.10 1.76
C 1.12 1.62 0.84
H 1.63 1.18 4.16
C -0.24 -0.65 -1.41
C -0.13 -0.82 -2.76
H 2.56 2.40 2.22
H -0.34 -0.29 3.86

Structure: O=[N+]([O-])[C@@H](c1ccccc1)c1cccs1

44
C16H20N4O3S
C -0.82 -0.01 -2.00
C -1.18 -0.15 -3.34
C 2.87 0.65 1.48
H -0.99 0.95 0.58
H -0.45 0.04 -4.11
C 4.41 2.34 2.37
C 4.60 3.57 3.06
H -2.86 -2.33 0.67
O 3.75 -0.15 1.19
H 1.17 -1.67 -1.37
C -3.41 -0.79 -2.70
N 5.85 3.92 3.32
C 5.63 1.76 2.11
H 0.91 1.19 1.30
C -3.05 -0.66 -1.36
H -5.69 -0.07 -0.43
C 1.38 -0.70 -0.91
C 1.10 -0.79 0.59
H 2.37 2.41 2.41
H 1.12 0.63 -2.58
C -2.47 -0.53 -3.69
H -4.41 -1.09 -2.95
N -4.00 -0.92 -0.31
H -4.59 -2.28 1.10
H -2.74 -0.64 -4.73
S 6.85 2.76 2.72
H 1.72 -1.60 0.98
H -4.96 -3.24 -0.94
H 0.59 1.31 -1.06
C 0.59 0.39 -1.65
N 3.14 1.89 2.04
O -4.06 -3.30 -0.62
H 5.81 0.82 1.61
C -3.87 -2.24 0.28
C -1.38 -0.07 0.45
O -5.34 -0.87 -0.83
H 3.80 4.22 3.38
H 2.45 -0.51 -1.03
H -0.40 -1.15 2.05
H -0.60 -2.07 0.57
C -0.35 -1.09 0.96
H -2.27 -0.12 1.07
N 1.54 0.40 1.30
C -1.76 -0.25 -0.99

Structure: O=C(Nc1cnsc1)N[C@@H]1CCc2cccc(N(O)CO)c2CC1

18
C6H8O4
C 0.81 -0.18 -1.07
O 0.27 -2.46 -1.44
C -0.52 -0.82 1.63
H -1.84 -1.03 0.01
C -0.02 1.08 -0.95
H 1.58 2.43 -1.40
H 1.15 2.31 0.30
O -1.21 -1.29 2.68
H 1.67 -0.12 -0.40
C 0.74 2.35 -0.71
H 1.19 -0.26 -2.09
H -1.17 -2.56 0.57
O -1.23 1.05 -1.07
C 0.07 -1.47 -0.77
H -0.93 -0.77 3.45
C -0.93 -1.52 0.36
O 0.29 0.06 1.73
H 0.08 3.20 -0.81

Structure: CC(=O)CC(=O)CC(=O)O